## Tautomers, calculated (gas phase, 298.15 K, machine-learned potential, ±0.5 kcal/mol)

tautomer A             tautomer B             ΔH (A to B) (kcal/mol)  ΔG (A to B) (kcal/mol)  B at equilibrium (%)
O=C(O)C([SiH3])NC(F)F  OC(O)=C([SiH3])NC(F)F  17.4                    17.5                    <1
CN(C)CNC(=O)C(N)B(O)O  CN(C)CNC(O)C(=N)B(O)O  30.8                    30.4                    <1
CN(C)CNC(=O)C(N)B(O)O  CN(C)CN=C(O)C(N)B(O)O  13.6                    14.0                    <1
CN(C)CNC(=O)C(N)B(O)O  CN(C)CNC(O)=C(N)B(O)O  18.9                    18.9                    <1